Computed weakest bonds of unstable molecules (isolated molecules, 298.15 K, ±0.4 kcal/mol)

| molecule | weakest bond | bond dissociation enthalpy (kcal/mol) |
| --- | --- | --- |
| CC(C)C=CCOO | O-O | 44.8 |
| O=[N+]([O-])C[N+](=O)[O-] | C-N | 47.3 |